**Bonds broken and formed, calculated (gas phase, 298.15 K, bond dissociation enthalpies in kJ/mol, machine-learned potential, ±2 kJ/mol)**

N=CC=CC(F)(F)F + hydrogen peroxide, OO -> OC(F)(F)F + N=CC=CO
Broken: C-C in N=CC=CC(F)(F)F 455.4, O-O in hydrogen peroxide, OO 209.5
Formed: C-O in OC(F)(F)F 479.6, C-O in N=CC=CO 498.1
ΔH = 664.9 - 977.7 = -312.8 kJ/mol